Computed conformers (isolated molecules, atoms numbered as in the SMILES, hydrogens last, ±0.1 kcal/mol):

C[C@@H]1CC[C@H](CN(c2ccccc2)C(C)(C)C)[C@@H](NO)C1

conformer: shape | ΔE (kcal/mol)
- 1: C4-C5-C6-N7 179°; C5-C6-N7-C8 -61°; C6-N7-C8-C9 127°; C6-N7-C14-C15 58°; C5-C18-N19-O20 -165°; C1 on C2 equatorial; C6 on C5 axial; N19 on C18 axial | 0.00
- 2: C4-C5-C6-N7 176°; C5-C6-N7-C8 112°; C6-N7-C8-C9 51°; C6-N7-C14-C15 175°; C5-C18-N19-O20 -165°; C1 on C2 equatorial; C6 on C5 axial; N19 on C18 axial | 1.51
- 3: C4-C5-C6-N7 55°; C5-C6-N7-C8 60°; C6-N7-C8-C9 46°; C6-N7-C14-C15 -61°; C5-C18-N19-O20 -73° | 4.69
- 4: C4-C5-C6-N7 -85°; C5-C6-N7-C8 71°; C6-N7-C8-C9 -125°; C6-N7-C14-C15 -172°; C5-C18-N19-O20 50° | 5.52
- 5: C4-C5-C6-N7 161°; C5-C6-N7-C8 -66°; C6-N7-C8-C9 133°; C6-N7-C14-C15 55°; C5-C18-N19-O20 63° | 5.86

C[C@@H]1CC[C@H](CN(c2ccccc2)C(C)(C)C)[C@H](NO)C1

- 1: C4-C5-C6-N7 163°; C5-C6-N7-C8 -56°; C6-N7-C8-C9 -50°; C6-N7-C14-C15 66°; C5-C18-N19-O20 -82°; C1 on C2 equatorial; C6 on C5 axial; N19 on C18 equatorial | 0.00
- 2: C4-C5-C6-N7 156°; C5-C6-N7-C8 132°; C6-N7-C8-C9 46°; C6-N7-C14-C15 54°; C5-C18-N19-O20 59°; C1 on C2 equatorial; C6 on C5 axial; N19 on C18 equatorial | 0.55
- 3: C4-C5-C6-N7 66°; C5-C6-N7-C8 67°; C6-N7-C8-C9 49°; C6-N7-C14-C15 -56°; C5-C18-N19-O20 166°; C1 on C2 equatorial; C6 on C5 axial; N19 on C18 equatorial | 4.62
- 4: C4-C5-C6-N7 170°; C5-C6-N7-C8 -71°; C6-N7-C8-C9 127°; C6-N7-C14-C15 174°; C5-C18-N19-O20 176° | 6.74

FC(F)(F)[C@H]1C=C[C@H]([C@@H]2CO2)C=C1

- 1: F1-C2-C5-C6 -63°; C7-C8-C9-C10 143° | 0.00
- 2: F1-C2-C5-C6 177°; C7-C8-C9-C10 -97° | 0.40
- 3: F1-C2-C5-C6 177°; C7-C8-C9-C10 14° | 1.53